Computed geometry and vibrations (gas phase, Å, at the energy minimum):

**C[Si](C)(C)C[C@](N)(O)Cl, C5H14ClNOSi**

Vibrational wavenumbers, cm⁻¹: 33, 82, 113, 154, 166, 176, 179, 188, 194, 227, 230, 261, 284, 330, 360, 381, 414, 531, 599, 660, 680, 687, 697, 708, 717, 786, 820, 836, 862, 873, 882, 884, 1076, 1109, 1200, 1238, 1285, 1290, 1296, 1382, 1420, 1452, 1457, 1459, 1464, 1470, 1472, 1481, 1658, 3026, 3027, 3031, 3040, 3089, 3104, 3108, 3109, 3111, 3126, 3130, 3535, 3632, 3836
Zero-point energy: 5.152 eV
Entropy at 298.15 K (vibrations below 60 cm^-1 counted as 60): 474.3 J/(mol K)
Rotational constants (GHz): 1.877, 0.630, 0.618

23
C[Si](C)(C)C[C@](N)(O)Cl
H -2.035 0.577 -2.236
H -1.335 1.339 0.807
Cl 0.569 2.894 2.292
H 1.098 0.415 -2.426
Si -0.414 -0.445 -0.653
O 0.363 0.275 2.548
H -0.424 0.599 2.994
H 1.966 -0.648 -1.311
H -2.874 -0.317 -0.969
N 1.961 0.852 1.095
H 0.472 -2.029 1.023
H 2.261 1.476 0.362
H 2.607 0.899 1.870
C 0.655 1.150 1.519
H 0.901 -1.330 -2.542
C 1.026 -0.503 -1.841
H -2.110 -1.182 -2.301
H -0.134 1.981 -0.281
C -2.005 -0.329 -1.629
C -0.347 1.142 0.387
C -0.430 -1.971 0.414
H -1.287 -1.980 1.087
H -0.484 -2.865 -0.211

**CC(=O)Nc1nc(C(C)C)ncc1Sc1nc[nH]n1, C11H14N6OS**

Vibrational wavenumbers, cm⁻¹: 12, 22, 34, 40, 47, 82, 96, 106, 170, 179, 206, 225, 228, 252, 259, 264, 286, 319, 354, 387, 422, 457, 472, 522, 529, 531, 565, 568, 652, 666, 687, 715, 734, 735, 781, 824, 862, 875, 917, 937, 977, 978, 985, 994, 1016, 1032, 1066, 1076, 1097, 1136, 1150, 1171, 1192, 1216, 1256, 1266, 1277, 1316, 1323, 1357, 1384, 1397, 1404, 1409, 1414, 1424, 1444, 1461, 1480, 1486, 1494, 1496, 1508, 1520, 1525, 1530, 1604, 1622, 1766, 3036, 3037, 3068, 3081, 3115, 3116, 3117, 3123, 3146, 3176, 3179, 3272, 3555, 3678
Zero-point energy: 7.003 eV
Entropy at 298.15 K (vibrations below 60 cm^-1 counted as 60): 584.8 J/(mol K)
Rotational constants (GHz): 0.523, 0.237, 0.198

33
CC(=O)Nc1nc(C(C)C)ncc1Sc1nc[nH]n1
C 2.462 -4.479 -1.411
C 0.139 1.865 -0.325
C -2.248 -0.748 1.755
H -2.422 -0.628 0.688
H 0.744 -3.958 -2.548
H -2.113 0.251 2.161
S 3.105 -1.315 0.532
H -2.603 1.663 -0.643
C 0.578 -0.128 0.698
C 2.531 -2.595 -0.520
H 2.638 -5.494 -1.719
C -1.031 -1.587 1.999
H -0.381 4.090 1.179
C -0.868 2.948 -0.606
H -3.084 -1.250 2.229
C -1.254 3.658 0.690
C 1.897 -0.081 0.193
N 1.458 -3.727 -1.882
N 0.201 -1.194 1.476
H -2.801 3.172 -1.541
N -0.285 0.843 0.431
H 0.933 -1.858 1.684
C -2.101 2.374 -1.298
N 1.482 -2.495 -1.317
O -1.063 -2.618 2.637
C 2.222 1.025 -0.565
H -0.372 3.655 -1.270
N 1.360 2.013 -0.833
H 3.219 1.117 -0.977
H -1.834 1.860 -2.222
H -1.961 4.460 0.482
N 3.172 -3.796 -0.536
H -1.723 2.956 1.379

**CC[C@H]1C[C@]2(C(F)F)SCCC[C@H]12, C10H16F2S**

Vibrational wavenumbers, cm⁻¹: 62, 75, 93, 115, 149, 156, 200, 225, 246, 288, 315, 335, 361, 388, 425, 450, 494, 562, 610, 644, 698, 724, 780, 811, 822, 869, 908, 931, 953, 981, 986, 1039, 1050, 1067, 1086, 1096, 1107, 1120, 1140, 1151, 1181, 1204, 1214, 1226, 1251, 1267, 1277, 1299, 1317, 1329, 1348, 1374, 1376, 1381, 1401, 1410, 1416, 1422, 1472, 1484, 1487, 1493, 1496, 1508, 1513, 3020, 3023, 3033, 3035, 3042, 3051, 3056, 3060, 3066, 3068, 3083, 3104, 3107, 3115, 3117, 3127
Zero-point energy: 6.743 eV
Entropy at 298.15 K (vibrations below 60 cm^-1 counted as 60): 471.4 J/(mol K)
Rotational constants (GHz): 0.888, 0.589, 0.468

29
CC[C@H]1C[C@]2(C(F)F)SCCC[C@H]12
H 2.779 -2.471 -0.589
C -1.409 1.783 -1.239
H 4.175 -1.450 -0.920
H 0.494 2.437 -0.463
C 2.411 -0.362 -0.267
H -1.707 2.788 -1.545
H -0.102 -2.476 -0.138
F -2.272 0.498 2.362
C 0.183 -1.580 0.409
H 2.831 -1.502 -2.058
H 0.581 -0.443 -1.397
H -3.395 0.988 -1.586
H 0.597 0.747 1.403
H 0.735 -1.850 1.310
H -0.824 2.491 0.692
C 0.904 -0.442 -0.354
F -0.564 -0.655 3.076
H 2.746 0.593 -0.682
C -0.387 1.893 -0.113
S -2.256 -0.730 -0.493
H -0.973 1.294 -2.112
H -2.191 -1.492 2.287
C -2.641 1.010 -0.800
H -3.088 1.450 0.091
C -0.946 -0.576 0.746
C 0.066 0.565 0.465
C 3.091 -1.510 -1.000
H 2.706 -0.365 0.786
C -1.544 -0.631 2.128

**CCc1ccnc(CN)n1, C7H11N3**

Vibrational wavenumbers, cm⁻¹: 20, 39, 127, 158, 186, 227, 260, 287, 354, 434, 460, 538, 600, 667, 758, 780, 804, 850, 891, 917, 945, 1005, 1009, 1010, 1087, 1094, 1120, 1146, 1188, 1213, 1258, 1296, 1316, 1352, 1376, 1392, 1409, 1439, 1477, 1489, 1490, 1505, 1518, 1609, 1629, 1680, 3041, 3044, 3055, 3100, 3112, 3123, 3135, 3172, 3209, 3504, 3582
Zero-point energy: 4.866 eV
Entropy at 298.15 K (vibrations below 60 cm^-1 counted as 60): 411.9 J/(mol K)
Rotational constants (GHz): 2.645, 0.850, 0.680

21
CCc1ccnc(CN)n1
H 2.195 2.367 -2.185
H 2.681 0.145 -1.315
C 1.781 0.416 -1.872
C -0.882 -0.283 0.527
H 1.303 1.712 -3.354
H -2.432 -1.251 1.617
H 1.517 -0.457 -2.466
H -0.735 3.074 0.734
H 0.321 -2.570 1.381
H -1.045 -3.241 2.280
N 2.091 1.531 -2.746
C -0.578 -2.319 1.940
H -1.844 -2.133 0.208
H -1.991 1.141 1.715
C -1.219 0.991 0.976
C -0.525 2.056 0.430
H -0.286 -1.740 2.815
C 0.681 0.640 -0.859
C -1.537 -1.522 1.057
N 0.073 -0.455 -0.393
N 0.429 1.897 -0.489

**CC(C)[C@H]1CCN[C@H]2CN[C@H]2C1, C10H20N2**

Vibrational wavenumbers, cm⁻¹: 61, 75, 123, 150, 197, 234, 243, 254, 290, 299, 320, 342, 405, 412, 496, 515, 566, 589, 670, 734, 795, 831, 850, 880, 899, 918, 930, 959, 973, 983, 1005, 1015, 1027, 1049, 1067, 1098, 1104, 1123, 1138, 1169, 1174, 1200, 1215, 1226, 1245, 1261, 1281, 1287, 1295, 1331, 1338, 1358, 1365, 1376, 1380, 1384, 1396, 1405, 1407, 1415, 1423, 1480, 1493, 1493, 1502, 1506, 1510, 1514, 1518, 1519, 2975, 2984, 3009, 3016, 3023, 3024, 3027, 3030, 3034, 3062, 3071, 3074, 3082, 3093, 3104, 3105, 3108, 3112, 3511, 3537
Zero-point energy: 8.063 eV
Entropy at 298.15 K (vibrations below 60 cm^-1 counted as 60): 446.6 J/(mol K)
Rotational constants (GHz): 1.745, 0.577, 0.495

32
CC(C)[C@H]1CCN[C@H]2CN[C@H]2C1
C 0.377 -0.796 -1.181
H 0.015 -1.779 -0.865
H -2.898 1.497 2.222
C 0.782 0.002 0.062
C -0.686 -0.146 -2.067
H 4.213 -0.568 0.342
H -2.342 -0.641 -0.963
H -0.878 2.127 1.126
C 2.082 -0.516 0.706
H 2.235 0.096 1.601
C 1.982 -1.971 1.152
H 1.252 -0.975 -1.811
H -1.585 2.162 -1.168
H -0.869 -0.803 -2.919
H -4.145 0.992 -0.244
C -3.292 1.550 0.140
H -0.922 -0.900 1.060
C 3.297 -0.316 -0.193
C -1.959 1.318 -0.592
H 3.253 -0.954 -1.076
H 2.880 -2.261 1.699
N -1.973 0.164 -1.457
H -0.295 0.791 -2.473
C -1.331 1.174 0.826
N -2.697 0.986 1.374
H 1.891 -2.638 0.295
H 0.036 0.137 2.095
C -0.365 0.039 1.082
H 1.125 -2.137 1.804
H 3.376 0.719 -0.528
H 0.988 1.034 -0.254
H -3.550 2.610 0.207

**CC(C)[C@H]1CCN[C@@H]2CN[C@H]2C1, C10H20N2**

Vibrational wavenumbers, cm⁻¹: 35, 79, 126, 164, 198, 213, 244, 256, 307, 315, 342, 372, 379, 427, 456, 497, 513, 565, 648, 759, 787, 822, 840, 879, 920, 928, 947, 956, 977, 986, 1002, 1020, 1036, 1066, 1070, 1098, 1113, 1132, 1146, 1171, 1186, 1195, 1203, 1232, 1238, 1256, 1284, 1298, 1309, 1321, 1339, 1351, 1361, 1371, 1378, 1385, 1398, 1406, 1408, 1423, 1439, 1478, 1493, 1494, 1496, 1506, 1509, 1511, 1522, 1528, 2972, 2980, 3001, 3004, 3020, 3023, 3028, 3030, 3031, 3032, 3081, 3083, 3094, 3097, 3104, 3105, 3126, 3128, 3527, 3538
Zero-point energy: 8.066 eV
Entropy at 298.15 K (vibrations below 60 cm^-1 counted as 60): 446.0 J/(mol K)
Rotational constants (GHz): 1.675, 0.593, 0.463

32
CC(C)[C@H]1CCN[C@@H]2CN[C@H]2C1
H 2.882 0.889 2.363
H 3.556 2.688 0.363
H -0.510 0.908 -1.591
H -0.328 1.370 1.068
C -0.313 -0.154 -1.409
H -2.592 -2.443 -0.446
H 2.170 1.128 -2.451
H -2.157 -1.656 2.070
N 2.165 0.498 -1.661
H 1.109 -0.741 -2.924
H -0.370 -1.554 0.202
H -2.518 0.574 0.020
C 1.996 1.245 -0.438
C -0.671 -0.509 0.045
H 1.417 -1.430 -1.351
C 0.078 0.354 1.069
H -0.988 -0.704 -2.065
C 1.555 0.436 0.782
H -4.020 -1.418 -0.341
N 2.379 1.347 1.615
H -2.190 0.076 2.403
C -2.563 -0.698 1.737
H 1.322 2.103 -0.540
H -2.887 -1.199 -1.662
H -3.646 -0.740 1.852
H -0.070 -0.048 2.073
H 4.032 0.964 0.258
C 1.117 -0.510 -1.859
C -2.194 -0.441 0.278
C 3.204 1.660 0.417
C -2.962 -1.427 -0.601
H 1.997 -0.568 0.725